Reaction enthalpies from bond strengths, calculated (isolated molecules, 298.15 K, bond dissociation enthalpies in kJ/mol, ±2 kJ/mol)

CC(=O)NN1CCC(N)C1 + [H][H] (hydrogen) -> NC1CCN(NC=O)C1 + C (methane)
Broken: C-C in CC(=O)NN1CCC(N)C1 368.0, H-H in [H][H] (hydrogen) 435.4
Formed: C-H in NC1CCN(NC=O)C1 392.0, C-H in C (methane) 438.0
ΔH = 803.4 - 830.0 = -26.6 kJ/mol